**Bonds broken and formed (calculated, isolated molecules, 298.15 K, bond dissociation enthalpies in kcal/mol, from a machine-learned potential, ±0.6 kcal/mol)**

O=C(Cc1cn[nH]c1)n1cnnn1 + C → Cc1cn[nH]c1 + CC(=O)n1cnnn1
Broken: C-C in O=C(Cc1cn[nH]c1)n1cnnn1 105.2, C-H in C 104.7
Formed: C-C in Cc1cn[nH]c1 110.3, C-H in CC(=O)n1cnnn1 97.5
ΔH = 209.9 - 207.8 = 2.1 kcal/mol

O=C1NC(=O)C(c2ccco2)C1F + ClCl → Clc1ccco1 + O=C1NC(=O)C(Cl)C1F
Broken: C-C in O=C1NC(=O)C(c2ccco2)C1F 107.5, Cl-Cl in ClCl 57.8
Formed: C-Cl in Clc1ccco1 101.1, C-Cl in O=C1NC(=O)C(Cl)C1F 75.3
ΔH = 165.3 - 176.4 = -11.1 kcal/mol

CSc1ccc(CN)[nH]1 + CCl → C + NCc1ccc(SCCl)[nH]1
Broken: H-C in CSc1ccc(CN)[nH]1 94.7, C-Cl in CCl 83.6
Formed: H-C in C 104.7, C-Cl in NCc1ccc(SCCl)[nH]1 77.8
ΔH = 178.3 - 182.5 = -4.2 kcal/mol